# Computed proton affinities (gas phase, 298.15 K, ±2 kJ/mol)

## CC(CCBr)N(C)C

ion formed	atom	proton affinity (kJ/mol)
CC(CCBr)[NH+](C)C	N	975

## CC(CCBr)S(C)(=O)=O

ion formed	atom	proton affinity (kJ/mol)
CC(CCBr)S(C)(=O)=[OH+]	O	828

## CC(CCC#N)C(N)=O

ion formed	atom	proton affinity (kJ/mol)
CC(CCC#N)C(N)=[OH+]	O	883
CC(CCC#[NH+])C(N)=O	N	813

## CC(CCC#N)C1CC1

ion formed	atom	proton affinity (kJ/mol)
CC(CCC#[NH+])C1CC1	N	808

## CC(CCC#N)Cc1ccccc1

ion formed	atom	proton affinity (kJ/mol)
CC(CCC#[NH+])Cc1ccccc1	N	823

## CC(CCC#N)N(C)C

ion formed	atom	proton affinity (kJ/mol)
CC(CCC#N)[NH+](C)C	N	964

## CC(CCC#N)N=[N+]=[N-]

ion formed	atom	proton affinity (kJ/mol)
CC(CCC#[NH+])N=[N+]=[N-]	N	810

## CC(CCC#N)OP(=O)(O)O

ion formed	atom	proton affinity (kJ/mol)
CC(CCC#N)OP(O)(O)=[OH+]	O	893
CC(CCC#[NH+])OP(=O)(O)O	N	820
CC(CCC#N)OP(=O)(O)[OH2+]	O	784
CC(CCC#N)[OH+]P(=O)(O)O	O	763

## CC(CCC#N)S(C)(=O)=O

ion formed	atom	proton affinity (kJ/mol)
CC(CCC#N)S(C)(=O)=[OH+]	O	831
CC(CCC#[NH+])S(C)(=O)=O	N	829

## CC(CCC#N)c1ccccc1

ion formed	atom	proton affinity (kJ/mol)
CC(CCC#[NH+])c1ccccc1	N	831